Reaction enthalpies from bond strengths, calculated (isolated molecules, 298.15 K, bond dissociation enthalpies in kJ/mol, ±1.9 kJ/mol):

CCCC#CF + O → CCO + CC#CF: ΔH 48 kJ/mol
  broken: C-C in CCCC#CF 332, O-H in O 496
  formed: C-O in CCO 393, C-H in CC#CF 387

CC(=O)C(=O)CN + OO → NCC(=O)O + CC(=O)O: ΔH -398 kJ/mol
  broken: C-C in CC(=O)C(=O)CN 304, O-O in OO 210
  formed: C-O in NCC(=O)O 455, C-O in CC(=O)O 457